# Isomers (computed, isolated molecules, 298.15 K)

## C15H24N4 (±0.04 eV)

| isomer | relative enthalpy (eV) |
| --- | --- |
| C[C@@H]1CC[C@H]2C[C@@H](CNc3ccncn3)CC[C@@H]2N1 | 0.000 |
| c1nnc2c(n1)C[C@@H](CCC[C@H]1CCCNC1)CC2 | 1.405 |
| NN[C@@H]1CCCC[C@H]2CCC[C@]21Cc1cnccn1 | 1.861 |
| c1cnc(C[C@@H]2CC[C@@H]3CCCCN[C@H]3CC2)nn1 | 1.985 |

## C14H30FN5O2S2 (±0.015 eV)

| isomer | relative enthalpy (eV) |
| --- | --- |
| CN(C)[C@@H]1CCN[C@@H]([C@H](S[C@H]2NCNCCC[C@@H]2F)S(N)(=O)=O)C1 | 0.000 |
| CN(C)[C@@H]1CCN[C@@H]([C@@H](S[C@H]2NCNCCC[C@@H]2F)S(N)(=O)=O)C1 | 0.049 |
| CN(C)[C@@H]1CCN[C@@H]([C@H](S[C@@H]2NCNCCC[C@@H]2F)S(N)(=O)=O)C1 | 0.086 |
| CN(C)[C@@H]1CCN[C@@H]([C@@H](S[C@@H]2NCNCCC[C@@H]2F)S(N)(=O)=O)C1 | 0.231 |

## C10H15N (±0.009 eV)

| isomer | relative enthalpy (eV) |
| --- | --- |
| C=CC[C@@H]1CC[C@@H](CC#N)C1 | 0.000 |
| C=CC[C@@H]1CC[C@H](CC#N)C1 | 0.005 |

## C10H10O (±0.009 eV)

| isomer | relative enthalpy (eV) |
| --- | --- |
| C#CC(=O)/C(=C/C=C)C(=C)C | 0.000 |
| C#CC(=O)/C(=C\C=C)C(=C)C | 0.122 |

## C4H6O (±0.011 eV)

| isomer | relative enthalpy (eV) |
| --- | --- |
| C=CCC=O | 0.000 |
| (2-hydroxyethyl)acetylene, C#CCCO | 0.928 |
| COC1C=C1 | 2.113 |

## C7H11F3N2OS (±0.01 eV)

| isomer | relative enthalpy (eV) |
| --- | --- |
| CS[C@@]12CCN(C(F)(F)F)[C@@H]1NCO2 | 0.000 |
| CS[C@@]12CCN(C(F)(F)F)[C@H]1NCO2 | 0.818 |